# Heats of reaction, calculated (isolated molecules, 298.15 K, from a machine-learned potential, ±3 kJ/mol)

reaction	type	ΔH (kJ/mol)	Gibbs energy of reaction (kJ/mol)
FC(F)(F)c1cccc(CCl)c1 + O[N+](=O)[O-] ⇌ O=[N+]([O-])c1cc(CCl)cc(C(F)(F)F)c1 + O	nitration of the aromatic ring with nitric acid	-116.7	-110.5
FC(F)(F)c1cccc(CCl)c1 + ClCl ⇌ FC(F)(F)c1cc(CCl)ccc1Cl + Cl	chlorination of the aromatic ring	-108.2	-105.3
FC(F)(F)c1cccc(CCl)c1 + O ⇌ OCc1cccc(C(F)(F)F)c1 + Cl	exchange of chlorine for hydroxyl	23.1	24.6
FC(F)(F)c1cccc(CCl)c1 + C ⇌ Cc1cccc(CCl)c1 + FC(F)F	exchange of groups with methane	20.1	9.2
FC(F)(F)c1cccc(Cc2ccccc2)c1 + O[N+](=O)[O-] ⇌ O=[N+]([O-])c1ccc(Cc2cccc(C(F)(F)F)c2)cc1 + O	nitration of the aromatic ring with nitric acid	-127.6	-120.4
FC(F)(F)c1cccc(Cc2ccccc2)c1 + O[N+](=O)[O-] ⇌ O=[N+]([O-])c1ccc(Cc2ccccc2)cc1C(F)(F)F + O	nitration of the aromatic ring with nitric acid	-93.7	-86.3
FC(F)(F)c1cccc(Cc2ccccc2)c1 + ClCl ⇌ FC(F)(F)c1cccc(Cc2cccc(Cl)c2)c1 + Cl	chlorination of the aromatic ring	-123.0	-119.3
FC(F)(F)c1cccc(Cc2ccccc2)c1 + C ⇌ Cc1cccc(C(F)(F)F)c1 + Cc1ccccc1	exchange of groups with methane	10.5	-6.2
FC(F)(F)c1cccc(Cl)c1 + O[N+](=O)[O-] ⇌ O=[N+]([O-])c1ccc(C(F)(F)F)cc1Cl + O	nitration of the aromatic ring with nitric acid	-90.3	-84.9
FC(F)(F)c1cccc(Cl)c1 + O[N+](=O)[O-] ⇌ O=[N+]([O-])c1c(Cl)cccc1C(F)(F)F + O	nitration of the aromatic ring with nitric acid	-75.0	-69.1
FC(F)(F)c1cccc(Cl)c1 + C ⇌ Cc1cccc(Cl)c1 + FC(F)F	exchange of groups with methane	17.7	7.3
FC(F)(F)c1cccc(Cl)c1 + ClCl ⇌ FC(F)(F)c1cccc(Cl)c1Cl + Cl	chlorination of the aromatic ring	-100.1	-96.9
FCc1cccc(-c2cccs2)c1 + ClCl ⇌ FCc1cccc(-c2cc(Cl)cs2)c1 + Cl	chlorination of the aromatic ring	-115.9	-113.7
FCc1cccc(-c2cccs2)c1 + O[N+](=O)[O-] ⇌ O=[N+]([O-])c1ccc(-c2cccc(CF)c2)s1 + O	nitration of the aromatic ring with nitric acid	-112.3	-106.2
FCc1cccc(-c2cccs2)c1 + O[N+](=O)[O-] ⇌ O=[N+]([O-])c1ccsc1-c1cccc(CF)c1 + O	nitration of the aromatic ring with nitric acid	-108.0	-101.3
FCc1cccc(-c2cccs2)c1 + ClCl ⇌ FC(Cl)c1cccc(-c2cccs2)c1 + Cl	chlorination of a saturated carbon	-127.5	-123.3
FCc1cccc(CCl)c1 + O[N+](=O)[O-] ⇌ O=[N+]([O-])c1ccc(CCl)cc1CF + O	nitration of the aromatic ring with nitric acid	-120.8	-111.5
FCc1cccc(CCl)c1 + ClCl ⇌ FCc1ccc(Cl)c(CCl)c1 + Cl	chlorination of the aromatic ring	-121.1	-118.1
FCc1cccc(CCl)c1 + ClCl ⇌ FC(Cl)c1cccc(CCl)c1 + Cl	chlorination of a saturated carbon	-127.0	-122.7
FCc1cccc(CCl)c1 + ClCl ⇌ FCc1cc(Cl)cc(CCl)c1 + Cl	chlorination of the aromatic ring	-121.2	-118.8
Fc1ccc(-c2cccc(C(F)(F)F)c2)cc1 + C ⇌ Cc1cccc(-c2ccc(F)cc2)c1 + FC(F)F	exchange of groups with methane	21.8	10.8
Fc1ccc(-c2cccc(C(F)(F)F)c2)cc1 + O[N+](=O)[O-] ⇌ O=[N+]([O-])c1ccc(C(F)(F)F)cc1-c1ccc(F)cc1 + O	nitration of the aromatic ring with nitric acid	-101.4	-95.6
Fc1ccc(-c2cccc(C(F)(F)F)c2)cc1 + ClCl ⇌ Fc1ccc(-c2cccc(C(F)(F)F)c2)c(Cl)c1 + Cl	chlorination of the aromatic ring	-112.4	-109.1
Fc1ccc(-c2cccc(C(F)(F)F)c2)cc1 + O[N+](=O)[O-] ⇌ O=[N+]([O-])c1ccc(-c2ccc(F)cc2)cc1C(F)(F)F + O	nitration of the aromatic ring with nitric acid	-91.8	-84.2